Dissociation curves (calculated, isolated molecules, molecules kept rigid in the shapes that they have in contact, zero with the same shapes far apart, from a machine-learned potential, ±0.4 kJ/mol):

ClC(Cl)Cl and C1CCCC1, Cl···C:

distance (Å): energy (kJ/mol)
3.60: -5
3.80: -12
4.00: -14
4.20: -13
4.40: -11
4.70: -8
5.00: -6
5.50: -3
6.00: -2
7.00: -1
8.00: 0
10.00: 0

CN(C=O)CCl and S, Cl···S:

3.58: -13
3.78: -18
3.98: -19
4.18: -19
4.38: -17
4.68: -14
4.98: -11
5.48: -7
5.98: -5
6.98: -2
7.98: -1
9.98: -1

C1CCOC1 and CC(C)C, C···C:

3.27: -4
3.47: -11
3.67: -12
3.87: -11
4.07: -10
4.37: -7
4.67: -5
5.17: -3
5.67: -2
6.67: -1
7.67: 0
9.67: 0

CS and COC, S···O:

2.82: -8
3.02: -14
3.22: -15
3.42: -14
3.62: -13
3.92: -10
4.22: -7
4.72: -5
5.22: -3
6.22: -1
7.22: -1
9.22: 0

C[Si](C)(C)CO and CC=O, O···C:

2.57: -13
2.77: -21
2.97: -23
3.17: -22
3.37: -19
3.67: -16
3.97: -12
4.47: -8
4.97: -5
5.97: -3
6.97: -1
8.97: -1

CSSCCN and c1ccccc1, S···C:

3.21: -13
3.41: -19
3.61: -21
3.81: -20
4.01: -18
4.31: -15
4.61: -12
5.11: -8
5.61: -5
6.61: -2
7.61: -1
9.61: 0